**Bonds broken and formed, computed (isolated molecules, 298.15 K, bond dissociation enthalpies in kJ/mol, machine-learned potential, ±2 kJ/mol)**

CC(=O)c1csc(C(C)=O)n1 + ammonia, N → methylamine, CN + CC(=O)c1csc(C=O)n1: ΔH 80.6 kJ/mol
  broken: C-C in CC(=O)c1csc(C(C)=O)n1 372.6, N-H in ammonia, N 448.6
  formed: C-N in methylamine, CN 352.4, C-H in CC(=O)c1csc(C=O)n1 388.2

CC(=O)c1csc(C(C)C)n1 + bromine, BrBr → CC(=O)c1csc(C(C)Br)n1 + bromomethane, CBr: ΔH -16.3 kJ/mol
  broken: C-C in CC(=O)c1csc(C(C)C)n1 316.7, Br-Br in bromine, BrBr 192.5
  formed: C-Br in CC(=O)c1csc(C(C)Br)n1 232.0, C-Br in bromomethane, CBr 293.5